# Calculated vibrations of N#Cc1ccc(C#N)nn1, C6H2N4 (isolated molecules, harmonic)

Vibrational wavenumbers, cm⁻¹: 74, 123, 189, 192, 339, 366, 402, 520, 529, 562, 582, 644, 678, 787, 835, 870, 1005, 1056, 1112, 1150, 1221, 1254, 1352, 1436, 1582, 1616, 2293, 2295, 3216, 3228
Zero-point energy: 188 kJ/mol
Entropy at 298.15 K (vibrations below 60 cm^-1 counted as 60): 363.7 J/(mol K)
Rotational constants (GHz): 5.922, 0.747, 0.663